Geometry and vibrations, calculated (isolated molecules, Å, at the energy minimum)

CS(=O)(=O)[C@H]1C[C@@H](S)CO1, C5H10O3S2

20
C5H10O3S2
C -0.1563 1.2289 1.6704
O -1.2091 -0.0879 -1.6152
C 0.6773 1.3001 0.3845
H -0.2782 -2.6775 -1.0608
S -1.2671 2.6188 1.9624
H -1.1274 -0.5586 2.4968
H 1.6320 1.7951 0.5321
H -1.9420 2.4964 0.8119
H 1.3390 -2.4891 -1.8226
O 0.1355 -0.9591 0.9428
H -0.1361 -2.4039 -2.8249
S 0.1818 -0.4478 -1.6427
H 0.5015 1.2108 2.5391
C 0.8508 -0.1804 0.0114
H 0.1333 1.8358 -0.3920
H -1.7291 -0.0405 0.8968
C 0.2933 -2.1956 -1.8477
O 1.0692 0.1918 -2.5710
C -0.8534 -0.1164 1.5438
H 1.8849 -0.5206 -0.0150

Frequencies (harmonic, cm-1): 31, 62, 151, 182, 206, 234, 239, 263, 286, 333, 368, 388, 482, 514, 527, 695, 728, 786, 799, 899, 932, 953, 971, 974, 982, 1009, 1092, 1093, 1130, 1185, 1207, 1250, 1287, 1296, 1311, 1325, 1342, 1349, 1370, 1393, 1458, 1466, 1495, 1519, 2690, 3056, 3065, 3079, 3085, 3095, 3146, 3150, 3170, 3185
Zero-point energy: 408 kJ/mol
Entropy at 298.15 K (vibrations below 60 cm^-1 counted as 60): 427.9 J/(mol K)
Rotational constants (GHz): 2.129, 0.603, 0.561

OC/C=C\C=N\CF, C5H8FNO

16
C5H8FNO
H -1.2253 -2.0796 1.9398
H 0.4567 -2.9412 0.4931
C -0.8766 -1.3262 1.2381
N -0.0967 0.9515 -0.4545
C 1.0607 -1.1593 -0.3823
H -0.3816 2.8641 0.2357
H -0.5237 -0.4645 1.8141
H 1.8914 0.7749 -0.9486
O -1.9911 -0.9709 0.4430
C -0.0887 2.3587 -0.6832
F 1.1423 2.8670 -1.0622
C 0.2642 -1.8777 0.4244
H -0.7955 2.5897 -1.4786
H 1.8701 -1.6613 -0.8968
H -1.6857 -0.2080 -0.0676
C 0.9797 0.2828 -0.6144

Frequencies (harmonic, cm-1): 60, 136, 145, 166, 237, 251, 284, 420, 525, 628, 655, 744, 787, 900, 980, 991, 1006, 1035, 1063, 1083, 1113, 1121, 1229, 1274, 1294, 1382, 1400, 1421, 1448, 1473, 1506, 1508, 1666, 1702, 3010, 3070, 3110, 3115, 3123, 3162, 3183, 3686
Zero-point energy: 341 kJ/mol
Entropy at 298.15 K (vibrations below 60 cm^-1 counted as 60): 377.6 J/(mol K)
Rotational constants (GHz): 3.966, 1.134, 0.926

C[C@H]1[C@H]([Si](C)(C)C)[C@]1(Cl)S(N)(=O)=O, C7H16ClNO2SSi

29
C7H16ClNO2SSi
C 0.1596 0.3995 0.7371
H 0.5718 1.2372 1.2948
H 1.8826 0.8987 -1.9839
S 1.0206 -2.2789 0.1712
O 1.1673 -3.4358 0.9829
C -0.5936 2.7699 -0.8416
C 0.8904 0.5678 -2.3003
Si -0.3975 0.9152 -0.9894
C 0.7787 -0.8823 1.2384
H 0.3551 3.2531 -0.6019
H -0.1953 0.4268 3.5027
H -1.3069 3.0289 -0.0573
H 0.9230 -0.4900 -2.5604
H -1.0833 -1.0903 3.6590
O 0.0011 -2.1828 -0.8241
H -1.3634 -1.1446 1.1125
C -0.6248 -0.5457 1.6337
H 3.2350 -2.1201 0.0392
H -2.7935 0.4082 -0.6778
H -2.3887 0.5805 -2.3818
C -2.0425 0.1675 -1.4323
H -0.9583 3.1988 -1.7763
Cl 2.0702 -0.7754 2.4225
H 0.6466 1.1214 -3.2089
H 2.4588 -1.2316 -1.1763
H -1.9813 -0.9142 -1.5303
N 2.4437 -2.0499 -0.5840
H -1.9070 0.3602 3.0793
C -0.9684 -0.1921 3.0533

Frequencies (harmonic, cm-1): 59, 84, 91, 104, 138, 149, 160, 163, 178, 186, 194, 204, 218, 222, 236, 240, 279, 307, 317, 360, 376, 458, 487, 495, 554, 573, 621, 658, 686, 695, 703, 710, 768, 781, 829, 850, 867, 871, 876, 898, 942, 1006, 1071, 1082, 1094, 1145, 1174, 1212, 1254, 1279, 1288, 1292, 1295, 1414, 1420, 1438, 1458, 1463, 1468, 1472, 1479, 1492, 1498, 1506, 1596, 3019, 3024, 3030, 3046, 3096, 3103, 3106, 3108, 3110, 3119, 3121, 3132, 3143, 3151, 3531, 3648
Zero-point energy: 604 kJ/mol
Entropy at 298.15 K (vibrations below 60 cm^-1 counted as 60): 546.8 J/(mol K)
Rotational constants (GHz): 0.747, 0.465, 0.384

NC[C@H]1N[C@H]1[SiH3], C3H10N2Si

16
C3H10N2Si
C -0.2414 -1.2167 -0.0851
N 0.4765 1.4752 0.3305
H 0.3489 1.7378 -1.7955
H -0.6994 -2.1621 -0.3579
H 1.3000 -1.7186 -1.3662
C -0.1412 1.2215 -0.9624
H -1.1771 1.5629 -0.9254
H 0.7958 -0.3653 2.3905
Si -0.4580 -0.7272 1.7131
H 0.3836 2.4428 0.6025
C -0.1218 -0.2614 -1.2156
H -0.9431 -1.9725 2.3695
H -1.5266 0.2668 1.9229
N 1.0775 -0.9504 -0.7444
H -0.5332 -0.5736 -2.1680
H 1.4596 1.2408 0.2917

Frequencies (harmonic, cm-1): 113, 134, 254, 282, 313, 392, 415, 584, 598, 687, 731, 788, 854, 888, 926, 935, 962, 984, 1012, 1033, 1058, 1105, 1156, 1184, 1223, 1259, 1329, 1356, 1429, 1458, 1514, 1638, 2180, 2253, 2276, 2994, 3069, 3119, 3148, 3516, 3517, 3612
Zero-point energy: 349 kJ/mol
Entropy at 298.15 K (vibrations below 60 cm^-1 counted as 60): 346.1 J/(mol K)
Rotational constants (GHz): 3.918, 2.556, 1.875